# Calculated reaction thermochemistry (isolated molecules, 298.15 K, machine-learned potential, ±0.6 kcal/mol)

| reaction | type | reaction enthalpy (kcal/mol) | ΔG (kcal/mol) |
| --- | --- | --- | --- |
| NC1CCCC1Br + N -> NC1CCCC1N + Br | exchange of bromine for amino | 5.7 | 5.7 |
| NC1CCCC1Br + Cl -> NC1CCCC1Cl + Br | exchange of bromine for chlorine | 2.0 | 1.8 |
| NC1CCCC1C(=O)O + ClCl -> NC1(Cl)CCCC1C(=O)O + Cl | chlorination of a saturated carbon | -35.7 | -35.0 |
| NC1CCCC1C(=O)O + ClCl -> NC1C(Cl)CCC1C(=O)O + Cl | chlorination of a saturated carbon | -31.5 | -30.9 |
| NC1CCCC1C1CC1 + ClCl -> NC1CCCC1C1(Cl)CC1 + Cl | chlorination of a saturated carbon | -30.9 | -30.0 |
| NC1CCCC1C1CC1 + [H][H] -> CCCC1CCCC1N | opening of the three-membered ring with hydrogen | -35.2 | -27.3 |
| NC1CCCC1C=O + ClCl -> NC1(Cl)CCCC1C=O + Cl | chlorination of a saturated carbon | -36.8 | -35.7 |
| NC1CCCC1C=O + OO -> NC1CCCC1C(=O)O + O | oxidation of the C(=O)-H group with hydrogen peroxide | -89.8 | -87.6 |